Binding of pairs of molecules (computed, gas phase, best geometry found, against the relaxed molecules far apart, machine-learned potential, ±0.1 kcal/mol)

| pair | energy gained on contact (kcal/mol) |
| --- | --- |
| N#CC[C@@H]1CS1 with CC(C)=O | 7.7 |
| CN(C)C with OO | 10.5 |
| CSSC with OCCO | 5.8 |
| CCC=C=CCl with CC | 1.9 |
| COCC=O with c1cnc[nH]1 | 6.9 |
| C[C@@H](Br)C=O with CC(C)=O | 5.6 |